**Proton affinities of COCCCBr (computed, gas phase, 298.15 K, ±0.018 eV)**

| ion formed | atom | proton affinity (eV) |
| --- | --- | --- |
| C[OH+]CCCBr | O | 8.652 |